Calculated conformers (isolated molecules, atoms numbered as in the SMILES, hydrogens last, machine-learned potential, ±0.4 kJ/mol)

C#C[C@@]12[C@@H]3CCNC[C@H]3C[C@]1(O)NCN2C

conformer: shape | energy above the lowest (kJ/mol)
1: C10-C11-O12-H29 -107°; C3 on C4 equatorial; C10 on C9 equatorial | 0.00
2: C10-C11-O12-H29 152°; C3 on C4 equatorial; C10 on C9 equatorial | 2.18
3: C10-C11-O12-H29 142° | 27.82

C#C[C@@]12C[C@@H](C(=C)C(C)=O)NC[C@@]1(C(C)=O)CCN2C(F)(F)F

1: C4-C5-C6-C7 133°; C5-C6-C8-C9 169°; C12-C13-C14-C15 -173°; C18-N19-C20-F21 -56°; C2 on C3 axial; N19 on C3 equatorial; C6 on C5 axial; C14 on C13 axial; C17 on C13 equatorial; hydrogen bond N11-H···O16 2.23 Å | 0.00
2: C4-C5-C6-C7 135°; C5-C6-C8-C9 167°; C12-C13-C14-C15 127°; C18-N19-C20-F21 64°; C2 on C3 axial; N19 on C3 equatorial; C6 on C5 axial; C14 on C13 axial; C17 on C13 equatorial; hydrogen bond N11-H···O16 2.15 Å | 4.38
3: C4-C5-C6-C7 117°; C5-C6-C8-C9 175°; C12-C13-C14-C15 -132°; C18-N19-C20-F21 57° | 6.47
4: C4-C5-C6-C7 104°; C5-C6-C8-C9 -179°; C12-C13-C14-C15 -153°; C18-N19-C20-F21 179° | 12.93
5: C4-C5-C6-C7 120°; C5-C6-C8-C9 172°; C12-C13-C14-C15 52°; C18-N19-C20-F21 59° | 14.84

C#C[C@@]12C[C@@H](C(=C)C(C)=O)NC[C@]1(C(C)=O)CCN2C(F)(F)F

1: C4-C5-C6-C7 114°; C5-C6-C8-C9 174°; C12-C13-C14-C15 -127°; C18-N19-C20-F21 -60°; C2 on C3 equatorial; N19 on C3 axial; C6 on C5 equatorial; C14 on C13 axial; C17 on C13 equatorial; hydrogen bond N11-H···O16 2.24 Å | 0.00
2: C4-C5-C6-C7 5°; C5-C6-C8-C9 179°; C12-C13-C14-C15 74°; C18-N19-C20-F21 61°; C2 on C3 equatorial; N19 on C3 axial; C6 on C5 equatorial; C14 on C13 axial; C17 on C13 equatorial; hydrogen bond N11-H···O10 2.22 Å | 0.18
3: C4-C5-C6-C7 24°; C5-C6-C8-C9 -164°; C12-C13-C14-C15 -122°; C18-N19-C20-F21 -56°; C2 on C3 equatorial; N19 on C3 axial; C6 on C5 equatorial; C14 on C13 axial; C17 on C13 equatorial | 4.52
4: C4-C5-C6-C7 101°; C5-C6-C8-C9 -20°; C12-C13-C14-C15 76°; C18-N19-C20-F21 -60°; C2 on C3 equatorial; N19 on C3 axial; C6 on C5 equatorial; C14 on C13 axial; C17 on C13 equatorial | 8.45